Deprotonation enthalpies, calculated (isolated molecules, 298.15 K, machine-learned potential, ±2 kJ/mol)

CC(C)CC(=O)N(C)CCO

| ion formed | atom | deprotonation enthalpy (kJ/mol) |
| --- | --- | --- |
| CC(C)[CH-]C(=O)N(C)CCO | C | 1519.7 |
| CC(C)CC(=O)N(C)CC[O-] | O | 1527.5 |

CC(C)CC(=O)N(C)CCc1ccccc1

| ion formed | atom | deprotonation enthalpy (kJ/mol) |
| --- | --- | --- |
| CC(C)[CH-]C(=O)N(C)CCc1ccccc1 | C | 1552.7 |

CC(C)CC(=O)N(C)CO

| ion formed | atom | deprotonation enthalpy (kJ/mol) |
| --- | --- | --- |
| CC(C)CC(=O)N(C)C[O-] | O | 1506.1 |
| CC(C)[CH-]C(=O)N(C)CO | C | 1531.0 |

CC(C)CC(=O)N(C)CS

| ion formed | atom | deprotonation enthalpy (kJ/mol) |
| --- | --- | --- |
| CC(C)CC(=O)N(C)C[S-] | S | 1431.4 |
| CC(C)[CH-]C(=O)N(C)CS | C | 1531.4 |

CC(C)CC(=O)N(C)CS(C)(=O)=O

| ion formed | atom | deprotonation enthalpy (kJ/mol) |
| --- | --- | --- |
| CC(C)CC(=O)N(C)[CH-]S(C)(=O)=O | C | 1493.2 |
| CC(C)[CH-]C(=O)N(C)CS(C)(=O)=O | C | 1496.0 |
| [CH2-]S(=O)(=O)CN(C)C(=O)CC(C)C | C | 1505.0 |